Electron affinities of radicals, computed (isolated molecules, 298.15 K, machine-learned potential, ±0.5 kcal/mol):

radical	anion	electron affinity (kcal/mol)
COC(=O)C=CC([O])c1ccccc1	COC(=O)C=CC([O-])c1ccccc1	62.7
COC([O])C=CCN	COC([O-])C=CCN	59.3
COC=CC([O])c1ccc(C(F)(F)F)cc1	COC=CC([O-])c1ccc(C(F)(F)F)cc1	61.0
COC=CC([O])c1ccccc1	COC=CC([O-])c1ccccc1	54.6
COCC([O])C=CP(C)C	COCC([O-])C=CP(C)C	54.6